**Isomers, calculated (isolated molecules, 298.15 K)**

C8H14N2 (±0.009 eV):

{"isomer": "C=CC/N=C/C=C/N(C)C", "delta_h_relative_to_the_lowest_isomer_listed_ev": 0.000}
{"isomer": "C=CC/N=C\\C=C\\N(C)C", "delta_h_relative_to_the_lowest_isomer_listed_ev": 0.105}
{"isomer": "C=CC/N=C/C=C\\N(C)C", "delta_h_relative_to_the_lowest_isomer_listed_ev": 0.237}
{"isomer": "C=CC/N=C\\C=C/N(C)C", "delta_h_relative_to_the_lowest_isomer_listed_ev": 0.344}

C14H16N2O2 (±0.012 eV):

{"isomer": "CC(C)(C)/C=N/OC(=O)Cc1ccc(C#N)cc1", "delta_h_relative_to_the_lowest_isomer_listed_ev": 0.000}
{"isomer": "CC(C)(C)/C=N\\OC(=O)Cc1ccc(C#N)cc1", "delta_h_relative_to_the_lowest_isomer_listed_ev": 0.131}

C4H11NO3S (±0.018 eV):

{"isomer": "CCCS(=O)(=O)NCO", "delta_h_relative_to_the_lowest_isomer_listed_ev": 0.000}
{"isomer": "CCS(=O)(=O)NCCO", "delta_h_relative_to_the_lowest_isomer_listed_ev": 0.179}
{"isomer": "CCNS(=O)(=O)CCO", "delta_h_relative_to_the_lowest_isomer_listed_ev": 0.192}
{"isomer": "CCCNS(=O)(=O)CO", "delta_h_relative_to_the_lowest_isomer_listed_ev": 0.284}
{"isomer": "CCS(=O)(=O)NCOC", "delta_h_relative_to_the_lowest_isomer_listed_ev": 0.490}

C10H13NO2S (±0.01 eV):

{"isomer": "C[S@](=O)[C@H](CCc1ccccc1)N=O", "delta_h_relative_to_the_lowest_isomer_listed_ev": 0.000}
{"isomer": "C[S@](=O)[C@@H](CCc1ccccc1)N=O", "delta_h_relative_to_the_lowest_isomer_listed_ev": 0.015}

C7H10N2O (±0.009 eV):

{"isomer": "C#CC[C@H]1C(=O)N[C@@H]1CN", "delta_h_relative_to_the_lowest_isomer_listed_ev": 0.000}
{"isomer": "C#CC[C@H]1C(=O)N[C@H]1CN", "delta_h_relative_to_the_lowest_isomer_listed_ev": 0.047}

C16H18N2S (±0.013 eV):

{"isomer": "C(=C\\[C@H]1CCCCCS1)/c1ccc2cncnc2c1", "delta_h_relative_to_the_lowest_isomer_listed_ev": 0.000}
{"isomer": "C(=C/[C@H]1CCCCCS1)/c1ccc2cncnc2c1", "delta_h_relative_to_the_lowest_isomer_listed_ev": 0.088}